Computed heats of reaction (gas phase, 298.15 K, machine-learned potential, ±0.03 eV)

reaction                                                         heat of reaction (eV)  ΔG (eV)
C#Cc1cc([N+](=O)[O-])ccc1Br + O → C#Cc1ccccc1Br + O[N+](=O)[O-]  1.248                  1.190
C#Cc1cc(Cl)ccc1Br + Cl → C#Cc1ccccc1Br + ClCl                    1.230                  1.211
C#Cc1ccccc1Cl + Br → C#Cc1ccccc1Br + Cl                          -0.044                 -0.044
C#C + Cc1ccccc1Br → C#Cc1ccccc1Br + C                            -0.260                 -0.257
CC(C)CC=CC(=O)Cc1ccccc1 → O=C(C=CCC1CC1)Cc1ccccc1 + [H][H]       1.673                  1.319
COC(O)(C=CCC1CC1)Cc1ccccc1 → O=C(C=CCC1CC1)Cc1ccccc1 + CO        0.320                  -0.246
O=C(Cc1ccccc1)CC(O)CC1CC1 → O=C(C=CCC1CC1)Cc1ccccc1 + O          0.487                  -0.021
O=C(C=CCC1CC1Cl)Cc1ccccc1 + Cl → O=C(C=CCC1CC1)Cc1ccccc1 + ClCl  1.270                  1.228